Bonds broken and formed, calculated (isolated molecules, 298.15 K, bond dissociation enthalpies in kcal/mol, ±0.5 kcal/mol)

N#CCC=NCC=O + C (methane) -> CCN=CCC#N + C=O (formaldehyde); broken C-C in N#CCC=NCC=O 70.0, C-H in C (methane) 104.7; formed C-C in CCN=CCC#N 78.9, C-H in C=O (formaldehyde) 88.1; ΔH 174.7 - 167.0 = 7.7 kcal/mol